# Electron affinities of radicals, calculated (gas phase, 298.15 K, from a machine-learned potential, ±0.5 kcal/mol)

{"radical": "CCc1cc2ccc(C[NH])cc2o1", "anion": "CCc1cc2ccc(C[NH-])cc2o1", "electron_affinity_kcal_per_mol": 23.3}
{"radical": "[CH2]S(=O)(=O)c1c[nH]c(SC)n1", "anion": "[CH2-]S(=O)(=O)c1c[nH]c(SC)n1", "electron_affinity_kcal_per_mol": 50.9}
{"radical": "O=C[C]1CC(O)OC1=O", "anion": "O=C[C-]1CC(O)OC1=O", "electron_affinity_kcal_per_mol": 70.5}
{"radical": "CSC1=NC(S(C)(=O)=O)=C[N]1", "anion": "CSc1nc(S(C)(=O)=O)c[n-]1", "electron_affinity_kcal_per_mol": 76.8}